Conformers (calculated, isolated molecules, atoms numbered as in the SMILES, hydrogens last, machine-learned potential, ±0.1 kcal/mol):

O=C(N[C@H]1CCC[C@@H]2CCCCN[C@@H]21)c1nnsn1:

conformer: shape | relative energy (kcal/mol)
1: O1-C2-N3-C4 -1°; C2-N3-C4-C5 162°; O1-C2-C15-N16 -5°; N3 on C4 axial; C9 on C8 equatorial; N13 on C14 axial | 0.00
2: O1-C2-N3-C4 5°; C2-N3-C4-C5 85°; O1-C2-C15-N16 -3°; N3 on C4 equatorial; C9 on C8 axial; N13 on C14 equatorial | 0.06
3: O1-C2-N3-C4 0°; C2-N3-C4-C5 -63°; O1-C2-C15-N16 -1°; N3 on C4 equatorial; C9 on C8 axial; N13 on C14 equatorial | 0.30
4: O1-C2-N3-C4 3°; C2-N3-C4-C5 82°; O1-C2-C15-N16 4°; N3 on C4 axial; C9 on C8 equatorial; N13 on C14 axial | 1.12
5: O1-C2-N3-C4 0°; C2-N3-C4-C5 163°; O1-C2-C15-N16 177° | 2.32

O=C(N[C@H]1CCC[C@H]2CCNC[C@H]21)[C@]12CCCC[C@@H]1CCC2:

1: O1-C2-N3-C4 3°; C2-N3-C4-C5 155°; O1-C2-C14-C15 -46°; N3 on C4 equatorial; C9 on C8 equatorial; C12 on C13 axial; C7 on C8 axial; C4 on C13 equatorial; C2 on C14 axial; C22 on C14 equatorial; C20 on C19 equatorial | 0.00
2: O1-C2-N3-C4 3°; C2-N3-C4-C5 165°; O1-C2-C14-C15 -33°; N3 on C4 equatorial; C9 on C8 equatorial; C12 on C13 axial; C7 on C8 axial; C4 on C13 equatorial; C2 on C14 axial; C22 on C14 equatorial; C20 on C19 equatorial | 0.31
3: O1-C2-N3-C4 3°; C2-N3-C4-C5 102°; O1-C2-C14-C15 -44°; N3 on C4 equatorial; C9 on C8 equatorial; C12 on C13 axial; C7 on C8 axial; C4 on C13 equatorial; C2 on C14 axial; C22 on C14 equatorial; C20 on C19 equatorial | 0.57
4: O1-C2-N3-C4 -4°; C2-N3-C4-C5 160°; O1-C2-C14-C15 134° | 3.65
5: O1-C2-N3-C4 2°; C2-N3-C4-C5 156°; O1-C2-C14-C15 37° | 4.72

O=C(N[C@H]1CCC[C@H]2CCNC[C@H]21)[C@@]12CCCC[C@H]1CCC2:

1: O1-C2-N3-C4 -6°; C2-N3-C4-C5 161°; O1-C2-C14-C15 -125°; N3 on C4 equatorial; C9 on C8 equatorial; C12 on C13 axial; C7 on C8 axial; C4 on C13 equatorial; C2 on C14 axial; C22 on C14 equatorial; C20 on C19 equatorial | 0.00
2: O1-C2-N3-C4 -5°; C2-N3-C4-C5 163°; O1-C2-C14-C15 -128° | 4.81
3: O1-C2-N3-C4 -174°; C2-N3-C4-C5 122°; O1-C2-C14-C15 -122°; N3 on C4 equatorial; C9 on C8 equatorial; C12 on C13 axial; C7 on C8 axial; C4 on C13 equatorial; C2 on C14 axial; C22 on C14 equatorial; C20 on C19 equatorial | 5.38

O=C(N[C@H]1CCC[C@H]2CCNC[C@@H]21)[C@]12CCCC[C@@H]1CCC2:

1: O1-C2-N3-C4 4°; C2-N3-C4-C5 78°; O1-C2-C14-C15 130° | 0.00
2: O1-C2-N3-C4 -2°; C2-N3-C4-C5 172°; O1-C2-C14-C15 134° | 0.84
3: O1-C2-N3-C4 -1°; C2-N3-C4-C5 171°; O1-C2-C14-C15 -142° | 3.98
4: O1-C2-N3-C4 2°; C2-N3-C4-C5 -61°; O1-C2-C14-C15 -123° | 4.99
5: O1-C2-N3-C4 -1°; C2-N3-C4-C5 82°; O1-C2-C14-C15 -157° | 5.72

O=C(N[C@H]1CCC[C@H]2CCS[C@H]2C1)c1cncc(/C=N/O)c1:

1: O1-C2-N3-C4 2°; C2-N3-C4-C5 77°; O1-C2-C14-C15 158°; C17-C18-C19-N20 2°; C19-N20-O21-H42 -180° | 0.00
2: O1-C2-N3-C4 1°; C2-N3-C4-C5 153°; O1-C2-C14-C15 155°; C17-C18-C19-N20 178°; C19-N20-O21-H42 -180° | 0.06
3: O1-C2-N3-C4 -1°; C2-N3-C4-C5 80°; O1-C2-C14-C15 -157°; C17-C18-C19-N20 180°; C19-N20-O21-H42 179° | 0.09
4: O1-C2-N3-C4 2°; C2-N3-C4-C5 161°; O1-C2-C14-C15 159°; C17-C18-C19-N20 0°; C19-N20-O21-H42 180° | 0.41
5: O1-C2-N3-C4 1°; C2-N3-C4-C5 -68°; O1-C2-C14-C15 -24°; C17-C18-C19-N20 -179°; C19-N20-O21-H42 180° | 1.35

O=C(N[C@H]1CCC[C@H]2CCS[C@@H]2C1)c1cncc(/C=N\O)c1:

1: O1-C2-N3-C4 -1°; C2-N3-C4-C5 77°; O1-C2-C14-C15 -159°; C17-C18-C19-N20 -4°; C19-N20-O21-H42 -179° | 0.00
2: O1-C2-N3-C4 2°; C2-N3-C4-C5 78°; O1-C2-C14-C15 160°; C17-C18-C19-N20 0°; C19-N20-O21-H42 -180° | 0.55
3: O1-C2-N3-C4 -1°; C2-N3-C4-C5 153°; O1-C2-C14-C15 -24°; C17-C18-C19-N20 -176°; C19-N20-O21-H42 -180° | 0.86
4: O1-C2-N3-C4 -2°; C2-N3-C4-C5 142°; O1-C2-C14-C15 160°; C17-C18-C19-N20 3°; C19-N20-O21-H42 -180° | 1.25
5: O1-C2-N3-C4 2°; C2-N3-C4-C5 -71°; O1-C2-C14-C15 -24°; C17-C18-C19-N20 -178°; C19-N20-O21-H42 -180° | 1.34